Computed geometry (gas phase, Å, at the energy minimum)

Cc1n[nH]c(C)n1, C4H7N3

14
Cc1n[nH]c(C)n1 C4H7N3
N 1.062 -0.531 -1.009
N 0.988 -0.930 0.286
H -1.284 0.794 -2.665
C -0.026 -0.314 0.917
H -1.398 -0.238 2.511
C -0.276 1.048 -2.343
H 0.263 0.115 2.985
H -0.219 -1.551 2.650
C -0.360 -0.514 2.351
H 0.428 0.780 -3.126
H 1.640 -1.605 0.641
H -0.241 2.123 -2.181
C 0.062 0.328 -1.090
N -0.638 0.493 0.073

Rotational constants (GHz): 7.158, 2.107, 1.662

Oc1cc(OCCCl)cnn1, C6H7ClN2O2

18
Oc1cc(OCCCl)cnn1 C6H7ClN2O2
C 0.347 1.179 0.211
N 2.659 0.885 -1.293
H 2.073 -1.042 -1.640
H -0.527 1.375 0.810
O -0.132 -1.129 -0.340
C 1.817 -0.114 -1.148
C -1.981 -2.401 0.338
O 1.070 3.384 0.572
H -1.090 -0.804 1.468
C -1.325 -1.045 0.430
Cl -3.491 -2.366 1.275
H -2.229 -2.647 -0.689
C 0.628 -0.020 -0.395
C 1.297 2.188 0.003
H -1.344 -3.174 0.758
H -1.985 -0.275 0.027
H 1.814 3.944 0.320
N 2.399 2.064 -0.707

Rotational constants (GHz): 2.496, 0.372, 0.325